Tautomers (computed, gas phase, 298.15 K, ±0.018 eV)

tautomer A,tautomer B,ΔH (A to B) (eV),ΔG (A to B) (eV)
NC=C(O)OCC1CC1,NCC(=O)OCC1CC1,-1.130,-1.124
N=CC(O)OCC1CC1,NCC(=O)OCC1CC1,-0.952,-0.976